Calculated positions (Å), relaxed molecules. Atoms in the order of the SMILES, hydrogens last

N[C@@H](C(=O)NCc1ccccc1)C1CC1:

Bonds of each atom but hydrogen, with their lengths:
N1: C2 1.459, H16 1.009, H17 1.012
C2: N1 1.459, C3 1.533, C13 1.517, H18 1.093
C3: C2 1.533, O4 1.222, N5 1.347
O4: C3 1.222
N5: C3 1.347, C6 1.450, H19 1.007
C6: N5 1.450, C7 1.508, H20 1.089, H21 1.088
C7: C6 1.508, C8 1.397, C12 1.392
C8: C7 1.397, C9 1.389, H22 1.083
C9: C8 1.389, C10 1.392, H23 1.081
C10: C9 1.392, C11 1.390, H24 1.081
C11: C10 1.390, C12 1.392, H25 1.081
C12: C7 1.392, C11 1.392, H26 1.082
C13: C2 1.517, C14 1.498, C15 1.499, H27 1.079
C14: C13 1.498, C15 1.509, H28 1.078, H29 1.081
C15: C13 1.499, C14 1.509, H30 1.081, H31 1.079

Double bond: C3=O4
Aromatic bonds: C7:C8, C7:C12, C8:C9, C9:C10, C10:C11, C11:C12

C2 [C@@H]: H18, C3, C13 clockwise seen from N1

| atom | x (Å) | y (Å) | z (Å) |
| --- | --- | --- | --- |
| N1 | 1.172 | 2.180 | 1.187 |
| C2 | 1.632 | 0.862 | 1.611 |
| C3 | 0.501 | -0.170 | 1.544 |
| O4 | 0.729 | -1.365 | 1.662 |
| N5 | -0.732 | 0.347 | 1.382 |
| C6 | -1.910 | -0.491 | 1.270 |
| C7 | -2.256 | -0.820 | -0.160 |
| C8 | -1.455 | -1.708 | -0.882 |
| C9 | -1.754 | -2.002 | -2.206 |
| C10 | -2.854 | -1.413 | -2.824 |
| C11 | -3.655 | -0.529 | -2.111 |
| C12 | -3.355 | -0.236 | -0.784 |
| C13 | 2.843 | 0.303 | 0.888 |
| C14 | 3.963 | 1.194 | 0.446 |
| C15 | 3.059 | 0.549 | -0.575 |
| H16 | 1.748 | 2.907 | 1.585 |
| H17 | 1.223 | 2.275 | 0.181 |
| H18 | 1.880 | 0.940 | 2.673 |
| H19 | -0.784 | 1.346 | 1.267 |
| H20 | -2.744 | 0.021 | 1.748 |
| H21 | -1.700 | -1.404 | 1.824 |
| H22 | -0.601 | -2.161 | -0.394 |
| H23 | -1.131 | -2.693 | -2.756 |
| H24 | -3.086 | -1.646 | -3.854 |
| H25 | -4.512 | -0.072 | -2.585 |
| H26 | -3.982 | 0.450 | -0.229 |
| H27 | 3.114 | -0.681 | 1.237 |
| H28 | 4.972 | 0.827 | 0.540 |
| H29 | 3.851 | 2.259 | 0.590 |
| H30 | 2.374 | 1.193 | -1.109 |
| H31 | 3.451 | -0.265 | -1.165 |

Cc1ccc([C@@H]2C=CCC[C@@H]2CF)cc1:

Bonds of each atom but hydrogen, with their lengths:
C1: C2 1.504, H16 1.091, H17 1.087, H18 1.089
C2: C1 1.504, C3 1.394, C15 1.394
C3: C2 1.394, C4 1.390, H19 1.084
C4: C3 1.390, C5 1.395, H20 1.081
C5: C4 1.395, C6 1.517, C14 1.396
C6: C5 1.517, C7 1.505, C11 1.544, H21 1.092
C7: C6 1.505, C8 1.335, H22 1.084
C8: C7 1.335, C9 1.501, H23 1.083
C9: C8 1.501, C10 1.525, H24 1.094, H25 1.091
C10: C9 1.525, C11 1.525, H26 1.092, H27 1.092
C11: C6 1.544, C10 1.525, C12 1.508, H28 1.096
C12: C11 1.508, F13 1.394, H29 1.091, H30 1.091
F13: C12 1.394
C14: C5 1.396, C15 1.390, H31 1.083
C15: C2 1.394, C14 1.390, H32 1.083

Double bond: C7=C8
Aromatic bonds: C2:C3, C2:C15, C3:C4, C4:C5, C5:C14, C14:C15

| atom | x (Å) | y (Å) | z (Å) |
| --- | --- | --- | --- |
| C1 | 2.975 | -2.988 | -1.825 |
| C2 | 1.842 | -2.179 | -1.257 |
| C3 | 1.532 | -0.920 | -1.768 |
| C4 | 0.468 | -0.181 | -1.263 |
| C5 | -0.318 | -0.675 | -0.222 |
| C6 | -1.457 | 0.124 | 0.383 |
| C7 | -2.198 | 0.916 | -0.660 |
| C8 | -2.153 | 2.247 | -0.759 |
| C9 | -1.339 | 3.121 | 0.150 |
| C10 | -0.343 | 2.312 | 0.974 |
| C11 | -1.015 | 1.060 | 1.529 |
| C12 | -0.123 | 0.385 | 2.540 |
| F13 | -0.782 | -0.703 | 3.110 |
| C14 | -0.013 | -1.940 | 0.283 |
| C15 | 1.050 | -2.678 | -0.224 |
| H16 | 2.645 | -3.565 | -2.690 |
| H17 | 3.363 | -3.688 | -1.089 |
| H18 | 3.792 | -2.345 | -2.149 |
| H19 | 2.130 | -0.511 | -2.574 |
| H20 | 0.237 | 0.784 | -1.693 |
| H21 | -2.152 | -0.601 | 0.812 |
| H22 | -2.790 | 0.349 | -1.369 |
| H23 | -2.737 | 2.738 | -1.528 |
| H24 | -2.012 | 3.668 | 0.817 |
| H25 | -0.819 | 3.879 | -0.438 |
| H26 | 0.055 | 2.923 | 1.787 |
| H27 | 0.504 | 2.018 | 0.350 |
| H28 | -1.927 | 1.368 | 2.053 |
| H29 | 0.793 | 0.009 | 2.083 |
| H30 | 0.129 | 1.071 | 3.350 |
| H31 | -0.605 | -2.341 | 1.096 |
| H32 | 1.268 | -3.654 | 0.191 |

COc1ccc(/C=C/C=N\C(C)=O)cc1:

Bonds of each atom but hydrogen, with their lengths:
C1: O2 1.415, H16 1.092, H17 1.084, H18 1.091
O2: C1 1.415, C3 1.355
C3: O2 1.355, C4 1.400, C15 1.391
C4: C3 1.400, C5 1.378, H19 1.080
C5: C4 1.378, C6 1.404, H20 1.081
C6: C5 1.404, C7 1.457, C14 1.394
C7: C6 1.457, C8 1.345, H21 1.087
C8: C7 1.345, C9 1.452, H22 1.083
C9: C8 1.452, N10 1.278, H23 1.090
N10: C9 1.278, C11 1.405
C11: N10 1.405, C12 1.505, O13 1.210
C12: C11 1.505, H24 1.088, H25 1.090, H26 1.085
O13: C11 1.210
C14: C6 1.394, C15 1.393, H27 1.082
C15: C3 1.391, C14 1.393, H28 1.079

Double bonds: C7=C8, C9=N10, C11=O13
Aromatic bonds: C3:C4, C3:C15, C4:C5, C5:C6, C6:C14, C14:C15

C7=C8 E: C6 and C9 on opposite sides
C9=N10 Z: C8 and C11 on the same side

| atom | x (Å) | y (Å) | z (Å) |
| --- | --- | --- | --- |
| C1 | 5.234 | -1.118 | 1.390 |
| O2 | 3.987 | -0.789 | 1.972 |
| C3 | 2.965 | -0.517 | 1.125 |
| C4 | 1.743 | -0.202 | 1.732 |
| C5 | 0.638 | 0.087 | 0.961 |
| C6 | 0.710 | 0.071 | -0.441 |
| C7 | -0.433 | 0.360 | -1.297 |
| C8 | -1.688 | 0.640 | -0.903 |
| C9 | -2.725 | 0.899 | -1.886 |
| N10 | -3.964 | 1.119 | -1.661 |
| C11 | -4.447 | 1.190 | -0.344 |
| C12 | -5.408 | 0.084 | 0.000 |
| O13 | -4.175 | 2.100 | 0.405 |
| C14 | 1.936 | -0.240 | -1.027 |
| C15 | 3.062 | -0.535 | -0.262 |
| H16 | 5.155 | -2.017 | 0.776 |
| H17 | 5.910 | -1.303 | 2.217 |
| H18 | 5.615 | -0.296 | 0.783 |
| H19 | 1.692 | -0.189 | 2.811 |
| H20 | -0.293 | 0.332 | 1.453 |
| H21 | -0.232 | 0.342 | -2.365 |
| H22 | -1.959 | 0.688 | 0.144 |
| H23 | -2.410 | 0.891 | -2.929 |
| H24 | -6.251 | 0.109 | -0.687 |
| H25 | -4.918 | -0.882 | -0.123 |
| H26 | -5.752 | 0.205 | 1.022 |
| H27 | 2.016 | -0.256 | -2.106 |
| H28 | 3.991 | -0.773 | -0.756 |

COC[C@@H](CO)[Si](C)(C)C:

Bonds of each atom but hydrogen, with their lengths:
C1: O2 1.409, H11 1.093, H12 1.087, H13 1.094
O2: C1 1.409, C3 1.421
C3: O2 1.421, C4 1.520, H14 1.097, H15 1.098
C4: C3 1.520, C5 1.528, Si7 1.899, H16 1.098
C5: C4 1.528, O6 1.419, H17 1.089, H18 1.098
O6: C5 1.419, H19 0.963
Si7: C4 1.899, C8 1.864, C9 1.875, C10 1.868
C8: Si7 1.864, H20 1.092, H21 1.089, H22 1.089
C9: Si7 1.875, H23 1.092, H24 1.091, H25 1.091
C10: Si7 1.868, H26 1.090, H27 1.092, H28 1.090

C4 [C@@H]: H16, C5, Si7 clockwise seen from C3

| atom | x (Å) | y (Å) | z (Å) |
| --- | --- | --- | --- |
| C1 | 2.299 | 1.292 | 2.102 |
| O2 | 1.114 | 0.961 | 1.415 |
| C3 | 0.907 | -0.444 | 1.374 |
| C4 | -0.414 | -0.734 | 0.681 |
| C5 | -1.578 | -0.094 | 1.436 |
| O6 | -1.679 | 1.303 | 1.206 |
| Si7 | -0.435 | -0.359 | -1.180 |
| C8 | 0.048 | 1.386 | -1.625 |
| C9 | 0.782 | -1.540 | -1.980 |
| C10 | -2.159 | -0.718 | -1.804 |
| H11 | 3.168 | 0.833 | 1.623 |
| H12 | 2.403 | 2.374 | 2.074 |
| H13 | 2.256 | 0.960 | 3.143 |
| H14 | 1.746 | -0.922 | 0.854 |
| H15 | 0.893 | -0.828 | 2.403 |
| H16 | -0.552 | -1.822 | 0.738 |
| H17 | -2.523 | -0.523 | 1.106 |
| H18 | -1.479 | -0.297 | 2.511 |
| H19 | -0.799 | 1.660 | 1.368 |
| H20 | 0.092 | 1.495 | -2.711 |
| H21 | 1.024 | 1.643 | -1.215 |
| H22 | -0.680 | 2.097 | -1.236 |
| H23 | 1.803 | -1.350 | -1.644 |
| H24 | 0.772 | -1.424 | -3.065 |
| H25 | 0.543 | -2.580 | -1.755 |
| H26 | -2.877 | -0.020 | -1.373 |
| H27 | -2.204 | -0.613 | -2.890 |
| H28 | -2.476 | -1.731 | -1.555 |

CC(C)(C)[C@@H]1O[C@@H]1c1cccs1:

Bonds of each atom but hydrogen, with their lengths:
C1: C2 1.525, H13 1.088, H14 1.089, H15 1.091
C2: C1 1.525, C3 1.531, C4 1.529, C5 1.515
C3: C2 1.531, H16 1.091, H17 1.089, H18 1.091
C4: C2 1.529, H19 1.090, H20 1.091, H21 1.091
C5: C2 1.515, O6 1.432, C7 1.471, H22 1.088
O6: C5 1.432, C7 1.429
C7: C5 1.471, O6 1.429, C8 1.479, H23 1.086
C8: C7 1.479, C9 1.364, S12 1.720
C9: C8 1.364, C10 1.422, H24 1.080
C10: C9 1.422, C11 1.364, H25 1.079
C11: C10 1.364, S12 1.715, H26 1.076
S12: C8 1.720, C11 1.715

Aromatic bonds: C8:C9, C8:S12, C9:C10, C10:C11, C11:S12

| atom | x (Å) | y (Å) | z (Å) |
| --- | --- | --- | --- |
| C1 | -0.820 | 0.744 | 0.942 |
| C2 | -1.373 | -0.491 | 0.239 |
| C3 | -2.351 | -1.197 | 1.182 |
| C4 | -2.099 | -0.083 | -1.043 |
| C5 | -0.330 | -1.521 | -0.143 |
| O6 | 0.739 | -1.819 | 0.762 |
| C7 | 1.074 | -1.319 | -0.534 |
| C8 | 1.775 | -0.017 | -0.577 |
| C9 | 2.531 | 0.557 | 0.403 |
| C10 | 3.073 | 1.813 | 0.013 |
| C11 | 2.723 | 2.160 | -1.259 |
| S12 | 1.732 | 0.965 | -1.988 |
| H13 | -0.225 | 1.365 | 0.276 |
| H14 | -0.204 | 0.467 | 1.796 |
| H15 | -1.657 | 1.344 | 1.303 |
| H16 | -3.162 | -0.521 | 1.458 |
| H17 | -1.846 | -1.515 | 2.093 |
| H18 | -2.790 | -2.076 | 0.708 |
| H19 | -2.502 | -0.953 | -1.562 |
| H20 | -1.425 | 0.442 | -1.722 |
| H21 | -2.931 | 0.582 | -0.807 |
| H22 | -0.783 | -2.420 | -0.557 |
| H23 | 1.494 | -2.076 | -1.190 |
| H24 | 2.670 | 0.096 | 1.370 |
| H25 | 3.696 | 2.428 | 0.644 |
| H26 | 2.993 | 3.045 | -1.809 |

C#CCCC(=O)OC(=O)CC:

Bonds of each atom but hydrogen, with their lengths:
C1: C2 1.205, H12 1.061
C2: C1 1.205, C3 1.461
C3: C2 1.461, C4 1.526, H13 1.089, H14 1.090
C4: C3 1.526, C5 1.504, H15 1.092, H16 1.087
C5: C4 1.504, O6 1.201, O7 1.355
O6: C5 1.201
O7: C5 1.355, C8 1.421
C8: O7 1.421, O9 1.187, C10 1.496
O9: C8 1.187
C10: C8 1.496, C11 1.517, H17 1.092, H18 1.089
C11: C10 1.517, H19 1.087, H20 1.088, H21 1.087

Double bonds: C5=O6, C8=O9
Triple bond: C1#C2

| atom | x (Å) | y (Å) | z (Å) |
| --- | --- | --- | --- |
| C1 | 1.487 | -3.073 | -0.931 |
| C2 | 1.531 | -2.102 | -1.644 |
| C3 | 1.535 | -0.914 | -2.495 |
| C4 | 0.274 | -0.077 | -2.298 |
| C5 | 0.237 | 0.549 | -0.931 |
| O6 | 1.196 | 0.824 | -0.262 |
| O7 | -1.035 | 0.813 | -0.545 |
| C8 | -1.165 | 1.440 | 0.723 |
| O9 | -1.421 | 2.598 | 0.770 |
| C10 | -1.052 | 0.476 | 1.862 |
| C11 | -1.167 | 1.161 | 3.211 |
| H12 | 1.468 | -3.932 | -0.308 |
| H13 | 1.606 | -1.219 | -3.538 |
| H14 | 2.411 | -0.308 | -2.265 |
| H15 | 0.250 | 0.743 | -3.018 |
| H16 | -0.626 | -0.668 | -2.448 |
| H17 | -1.837 | -0.269 | 1.716 |
| H18 | -0.104 | -0.049 | 1.750 |
| H19 | -0.359 | 1.875 | 3.349 |
| H20 | -2.107 | 1.703 | 3.293 |
| H21 | -1.119 | 0.426 | 4.011 |

CS[C@@H](N)C(=O)O:

Bonds of each atom but hydrogen, with their lengths:
C1: S2 1.801, H8 1.087, H9 1.087, H10 1.088
S2: C1 1.801, C3 1.839
C3: S2 1.839, N4 1.435, C5 1.508, H11 1.086
N4: C3 1.435, H12 1.012, H13 1.010
C5: C3 1.508, O6 1.205, O7 1.340
O6: C5 1.205
O7: C5 1.340, H14 0.965

Double bond: C5=O6

C3 [C@@H]: H11, N4, C5 clockwise seen from S2

| atom | x (Å) | y (Å) | z (Å) |
| --- | --- | --- | --- |
| C1 | -0.584 | 1.610 | 0.912 |
| S2 | 0.934 | 0.677 | 1.176 |
| C3 | 0.573 | -0.843 | 0.205 |
| N4 | -0.592 | -1.594 | 0.576 |
| C5 | 0.446 | -0.431 | -1.240 |
| O6 | -0.597 | -0.126 | -1.761 |
| O7 | 1.628 | -0.402 | -1.871 |
| H8 | -0.495 | 2.503 | 1.526 |
| H9 | -0.703 | 1.894 | -0.130 |
| H10 | -1.451 | 1.043 | 1.243 |
| H11 | 1.475 | -1.434 | 0.334 |
| H12 | -1.425 | -1.146 | 0.216 |
| H13 | -0.663 | -1.676 | 1.580 |
| H14 | 1.456 | -0.076 | -2.763 |